## Calculated geometry (isolated molecules, Å, at the energy minimum)

26
C9H15NO
H 0.481 0.546 2.153
C -1.083 0.354 0.514
H 2.806 1.516 -1.429
H -0.535 -0.906 2.206
C -1.738 0.906 2.487
H -1.346 -1.698 -0.069
C 2.358 0.732 -0.822
H 1.391 1.213 -3.325
H 0.048 -0.059 -3.307
H 1.986 1.177 0.102
O 2.340 -2.256 -0.895
C 0.492 -1.013 -0.862
C 0.867 0.429 -2.796
C 1.239 0.065 -1.567
N 0.993 -2.135 -0.502
H -3.023 -0.339 1.227
C -2.465 0.596 1.160
H -2.185 0.544 3.409
H -0.705 1.287 0.089
C -0.509 0.150 1.935
C -0.941 -0.777 -0.489
H -1.508 -0.535 -1.393
H -3.104 1.363 0.729
H -1.535 1.972 2.584
H 2.554 -3.140 -0.590
H 3.123 0.007 -0.551
SMILES: C=C(C)/C(CC1CCC1)=N\O

22
C6H11NO3S
C 1.597 -0.421 2.373
O -1.254 1.202 -2.978
H 2.110 -1.371 2.233
C 0.511 -0.520 0.084
H 2.213 0.229 2.990
H -2.594 -0.786 -1.525
C -2.497 0.135 -0.959
H 1.536 1.981 -0.148
C 1.317 0.239 1.054
H 1.128 0.556 -1.674
H -0.890 -3.151 -0.035
O -0.942 2.197 -0.727
S -1.113 1.044 -1.561
C 0.290 -0.043 -1.320
H 0.670 -0.637 2.902
H -2.363 -0.064 0.100
H -3.353 0.787 -1.122
C 1.768 1.468 0.772
O -0.690 -2.320 -0.472
H 0.142 -0.883 -1.993
H 2.357 2.006 1.500
N 0.058 -1.651 0.504
SMILES: C=C(C)/C(CS(C)(=O)=O)=N/O

22
C6H11NO3S
H 0.918 1.224 -3.103
H -1.129 -1.853 0.267
N 0.479 0.024 -1.759
O 0.829 -2.704 1.970
C -1.321 0.832 -0.274
C -0.171 -1.477 -0.090
S 0.830 -1.395 1.388
C -0.317 -0.148 -0.768
H -1.669 2.779 0.525
H -2.939 -0.485 -0.629
O 0.294 1.263 -2.375
H 2.437 -0.126 0.217
H -0.236 2.667 -0.511
C 2.449 -1.059 0.773
H 0.292 -2.211 -0.745
C -2.609 0.483 -0.276
H -3.368 1.172 0.068
H 2.774 -1.887 0.149
H 3.080 -0.974 1.655
H -0.202 1.986 1.119
C -0.827 2.151 0.242
O 0.404 -0.262 2.159
SMILES: C=C(C)/C(CS(C)(=O)=O)=N\O